Computed electron affinities of radicals (gas phase, 298.15 K, machine-learned potential, ±0.5 kcal/mol)

radical                          anion                             electron affinity (kcal/mol)
[O]Cc1cc(C(F)(F)F)nnc1C(F)(F)F   [O-]Cc1cc(C(F)(F)F)nnc1C(F)(F)F   73.0
[O]Cc1cc(O)c[nH]1                [O-]Cc1cc(O)c[nH]1                55.3
[O]c1c[nH]c(CO)c1                [O-]c1c[nH]c(CO)c1                34.4
OCC1=CC(O)=C[N]1                 OCc1cc(O)c[n-]1                   51.2
[O]Cc1cc2ccccc2cc1COC(F)(F)F     [O-]Cc1cc2ccccc2cc1COC(F)(F)F     60.8
[O]Cc1cc[nH]c1                   [O-]Cc1cc[nH]c1                   41.1
OCC1=C[N]C=C1                    OCc1cc[n-]c1                      56.4
[O]Cc1cccc(C(O)C23CCCCC2SCS3)c1  [O-]Cc1cccc(C(O)C23CCCCC2SCS3)c1  51.5
[O]C(c1cccc(CO)c1)C12CCCCC1SCS2  [O-]C(c1cccc(CO)c1)C12CCCCC1SCS2  62.7
[O]Cc1cccc2cc(F)cc(C(F)(F)F)c12  [O-]Cc1cccc2cc(F)cc(C(F)(F)F)c12  54.7